## Computed heats of reaction (isolated molecules, 298.15 K, machine-learned potential, ±0.6 kcal/mol)

reaction	type	reaction enthalpy (kcal/mol)	ΔG (kcal/mol)
CC(=O)Oc1cc(-c2ccccc2)c(C#N)o1 + O -> CC(=O)Oc1cc(-c2ccccc2)c(C(N)=O)o1	addition of water to the C≡N bond	-20.0	-9.0
NCC1CCCCC1CN + ClCl -> NCC1CCCCC1C(N)Cl + Cl	chlorination of a saturated carbon	-36.8	-35.9
O=CN(CCCO)CCC(=O)O + C -> CCCO + CN(C=O)CCC(=O)O	exchange of groups with methane	6.4	2.7
NCC1CCCS1 + C -> CC1CCCS1 + CN	exchange of groups with methane	5.5	3.3
CN1CCN(CN)CC1 + ClCl -> CN1CCN(CN)CC1Cl + Cl	chlorination of a saturated carbon	-34.8	-34.3
CC(=O)CC=CC#N + BrBr -> CC(=O)CC(Br)C(Br)C#N	addition of bromine to the C=C bond	-21.2	-9.5
Cc1ncnc(Cl)c1O + ClCl -> Cc1nc(Cl)nc(Cl)c1O + Cl	chlorination of the aromatic ring	-28.6	-28.1
c1nc2c(o1)NC2 + ClCl -> ClC1Nc2ocnc21 + Cl	chlorination of a saturated carbon	-29.8	-29.3